## Bonds broken and formed (calculated, gas phase, 298.15 K, bond dissociation enthalpies in kJ/mol, machine-learned potential, ±2 kJ/mol)

C#CCC=CC=CN + chlorine (ClCl) -> C#CC(Cl)C=CC=CN + hydrogen chloride (Cl): ΔH -112.5 kJ/mol
  broken: C-H in C#CCC=CC=CN 304.3, Cl-Cl in chlorine (ClCl) 242.0
  formed: C-Cl in C#CC(Cl)C=CC=CN 227.7, H-Cl in hydrogen chloride (Cl) 431.1

C=C(C)C=CC=CCO + ammonia (N) -> NCO + C=CC=CC(=C)C: ΔH 24.9 kJ/mol
  broken: C-C in C=C(C)C=CC=CCO 412.8, N-H in ammonia (N) 448.6
  formed: C-N in NCO 368.7, C-H in C=CC=CC(=C)C 467.8

C=CC=CC=CC(=C)C + bromine (BrBr) -> C=CC=CBr + C=C(C)C=CBr: ΔH 15.3 kJ/mol
  broken: C-C in C=CC=CC=CC(=C)C 499.1, Br-Br in bromine (BrBr) 192.5
  formed: C-Br in C=CC=CBr 339.7, C-Br in C=C(C)C=CBr 336.6

C=CC=CC=CC(F)F + methane (C) -> fluoromethane (CF) + C=CC=CC=CCF: ΔH 64.6 kJ/mol
  broken: F-C in C=CC=CC=CC(F)F 410.4, C-H in methane (C) 438.0
  formed: F-C in fluoromethane (CF) 461.5, C-H in C=CC=CC=CCF 322.3